Vibrations, computed (isolated molecules, harmonic):

**C=CCc1cccc(/C=C\F)c1, C11H11F**

Vibrational wavenumbers, cm⁻¹: 28, 35, 97, 123, 166, 175, 243, 264, 379, 404, 440, 483, 493, 561, 580, 665, 707, 728, 774, 814, 823, 886, 911, 930, 933, 938, 943, 966, 999, 1017, 1023, 1054, 1081, 1118, 1186, 1196, 1208, 1264, 1272, 1325, 1336, 1351, 1367, 1424, 1451, 1469, 1484, 1530, 1632, 1653, 1690, 1714, 3026, 3062, 3144, 3155, 3160, 3174, 3178, 3195, 3232, 3238, 3241
Zero-point energy: 117.4 kcal/mol
Entropy at 298.15 K (vibrations below 60 cm^-1 counted as 60): 436.8 J/(mol K)
Rotational constants (GHz): 2.039, 0.481, 0.433

**C=CCc1cccc(/C=C\S(C)(=O)=O)c1, C12H14O2S**

Vibrational wavenumbers, cm⁻¹: 29, 36, 50, 72, 97, 143, 148, 179, 193, 245, 275, 294, 330, 353, 403, 414, 443, 485, 503, 519, 522, 581, 648, 670, 699, 719, 751, 764, 818, 852, 902, 925, 942, 949, 966, 974, 978, 986, 993, 998, 1016, 1017, 1098, 1122, 1160, 1176, 1191, 1224, 1238, 1259, 1314, 1325, 1344, 1353, 1355, 1368, 1401, 1455, 1457, 1460, 1475, 1490, 1520, 1626, 1653, 1659, 1689, 3044, 3060, 3095, 3139, 3141, 3151, 3164, 3174, 3180, 3180, 3194, 3198, 3202, 3236
Zero-point energy: 146.5 kcal/mol
Entropy at 298.15 K (vibrations below 60 cm^-1 counted as 60): 512.8 J/(mol K)
Rotational constants (GHz): 0.759, 0.427, 0.302

**C=CCc1cccc(/C=C\c2ccc(F)cc2)c1, C17H15F**

Vibrational wavenumbers, cm⁻¹: 8, 24, 33, 58, 69, 108, 146, 153, 199, 245, 288, 322, 344, 399, 406, 418, 428, 461, 479, 510, 522, 531, 592, 642, 664, 691, 714, 721, 746, 763, 789, 828, 829, 847, 873, 901, 922, 932, 936, 954, 960, 977, 979, 988, 992, 1016, 1017, 1034, 1103, 1111, 1123, 1158, 1176, 1186, 1202, 1235, 1243, 1260, 1264, 1304, 1314, 1321, 1328, 1343, 1347, 1430, 1446, 1456, 1471, 1487, 1519, 1550, 1626, 1634, 1652, 1655, 1683, 1690, 3036, 3083, 3138, 3142, 3148, 3162, 3172, 3179, 3180, 3181, 3195, 3199, 3214, 3215, 3232
Zero-point energy: 167.6 kcal/mol
Entropy at 298.15 K (vibrations below 60 cm^-1 counted as 60): 530.1 J/(mol K)
Rotational constants (GHz): 0.619, 0.324, 0.238

**C=Cc1cccc(B(O)O)c1, C8H9BO2**

Vibrational wavenumbers, cm⁻¹: 24, 41, 124, 132, 206, 240, 329, 408, 426, 439, 457, 498, 534, 564, 577, 643, 702, 709, 723, 815, 866, 926, 930, 941, 993, 999, 1014, 1017, 1031, 1065, 1111, 1135, 1196, 1232, 1298, 1334, 1354, 1380, 1417, 1458, 1468, 1521, 1625, 1650, 1682, 3149, 3150, 3160, 3174, 3195, 3199, 3248, 3862, 3896
Zero-point energy: 99.0 kcal/mol
Entropy at 298.15 K (vibrations below 60 cm^-1 counted as 60): 418.1 J/(mol K)
Rotational constants (GHz): 1.819, 0.751, 0.532

**C=Cc1cccc(C(=C)C)c1, C11H12**

Vibrational wavenumbers, cm⁻¹: 33, 46, 136, 163, 206, 209, 273, 328, 388, 422, 449, 509, 530, 555, 578, 668, 716, 723, 743, 816, 865, 913, 921, 921, 925, 962, 993, 1014, 1018, 1026, 1046, 1068, 1120, 1149, 1194, 1229, 1305, 1333, 1343, 1351, 1412, 1434, 1450, 1478, 1490, 1504, 1527, 1626, 1645, 1682, 1684, 3036, 3099, 3132, 3150, 3152, 3159, 3178, 3183, 3198, 3208, 3240, 3246
Zero-point energy: 121.7 kcal/mol
Entropy at 298.15 K (vibrations below 60 cm^-1 counted as 60): 420.0 J/(mol K)
Rotational constants (GHz): 2.388, 0.672, 0.536

**C=Cc1cccc(C2CC2)c1, C11H12**

Vibrational wavenumbers, cm⁻¹: 31, 62, 140, 147, 210, 252, 344, 381, 433, 443, 529, 543, 584, 685, 714, 724, 792, 804, 832, 872, 895, 913, 922, 938, 948, 990, 1013, 1017, 1046, 1052, 1075, 1084, 1114, 1133, 1189, 1191, 1207, 1227, 1260, 1316, 1337, 1353, 1412, 1446, 1476, 1478, 1511, 1537, 1634, 1650, 1683, 3144, 3147, 3148, 3158, 3159, 3170, 3175, 3189, 3204, 3230, 3244, 3246
Zero-point energy: 122.6 kcal/mol
Entropy at 298.15 K (vibrations below 60 cm^-1 counted as 60): 410.7 J/(mol K)
Rotational constants (GHz): 2.103, 0.715, 0.557